Tautomeric equilibria, computed (isolated molecules, 298.15 K, ±3 kJ/mol):

| tautomer A | tautomer B | ΔH (A to B) (kJ/mol) | ΔG (A to B) (kJ/mol) |
| --- | --- | --- | --- |
| CC(=O)CN=C(O)c1cccc(C=O)c1 | CC(=O)CNC(=O)c1cccc(C=O)c1 | -53 | -59 |
| C=C(O)CN=C(O)c1cccc(C=O)c1 | CC(=O)CNC(=O)c1cccc(C=O)c1 | -107 | -113 |
| CC(O)=CNC(=O)c1cccc(C=O)c1 | CC(=O)CNC(=O)c1cccc(C=O)c1 | -30 | -37 |
| CC(O)=CN=C(O)c1cccc(C=O)c1 | CC(=O)CNC(=O)c1cccc(C=O)c1 | -72 | -75 |
| C=C(O)CNC(=O)c1cccc(CO)c1 | CC(=O)CNC(=O)c1cccc(CO)c1 | -45 | -52 |
| CC(=O)CN=C(O)c1cccc(CO)c1 | CC(=O)CNC(=O)c1cccc(CO)c1 | -55 | -61 |
| CC(O)=CNC(=O)c1cccc(CO)c1 | CC(=O)CNC(=O)c1cccc(CO)c1 | -30 | -36 |
| CC(O)=CN=C(O)c1cccc(CO)c1 | CC(=O)CNC(=O)c1cccc(CO)c1 | -77 | -81 |
| CC(=O)CN=C(O)c1cccc(F)c1 | CC(=O)CNC(=O)c1cccc(F)c1 | -54 | -60 |
| CC(O)=CNC(=O)c1cccc(F)c1 | CC(=O)CNC(=O)c1cccc(F)c1 | -31 | -38 |
| CC(O)=CN=C(O)c1cccc(F)c1 | CC(=O)CNC(=O)c1cccc(F)c1 | -72 | -76 |
| C=C(O)CN=C(O)c1cccc(F)c1 | CC(=O)CNC(=O)c1cccc(F)c1 | -108 | -115 |
| CC(O)=CNC(=O)c1cccc(N(C)C)c1 | CC(=O)CNC(=O)c1cccc(N(C)C)c1 | -28 | -35 |
| CC(O)=CN=C(O)c1cccc(N(C)C)c1 | CC(=O)CNC(=O)c1cccc(N(C)C)c1 | -74 | -78 |
| C=C(O)CNC(=O)c1cccc(N(C)C)c1 | CC(=O)CNC(=O)c1cccc(N(C)C)c1 | -42 | -49 |
| CC(=O)CN=C(O)c1cccc(N(C)C)c1 | CC(=O)CNC(=O)c1cccc(N(C)C)c1 | -58 | -64 |
| C=C(O)CNC(=O)c1cccc(N)c1 | CC(=O)CNC(=O)c1cccc(N)c1 | -43 | -50 |
| CC(=O)CN=C(O)c1cccc(N)c1 | CC(=O)CNC(=O)c1cccc(N)c1 | -57 | -63 |
| CC(O)=CN=C(O)c1cccc(N)c1 | CC(=O)CNC(=O)c1cccc(N)c1 | -75 | -80 |
| C=C(O)CN=C(O)c1cccc(N)c1 | CC(=O)CNC(=O)c1cccc(N)c1 | -110 | -115 |
| C=C(O)Nc1cccc(C(=O)NC=C(C)O)c1 | CC(=O)CNC(=O)c1cccc(NC(C)=O)c1 | -133 | -142 |
| CC(=O)CN=C(O)c1cccc(N=C(C)O)c1 | CC(=O)CNC(=O)c1cccc(NC(C)=O)c1 | -99 | -106 |
| C=C(O)CNC(=O)c1cccc(NC(=C)O)c1 | CC(=O)CNC(=O)c1cccc(NC(C)=O)c1 | -151 | -160 |
| C=C(O)Nc1cccc(C(O)=NCC(C)=O)c1 | CC(=O)CNC(=O)c1cccc(NC(C)=O)c1 | -158 | -166 |